Computed enthalpies of homolysis of C=CCC(O)C(=O)CC (gas phase, 298.15 K, machine-learned potential, ±2 kJ/mol)

| bond | radicals formed | enthalpy of homolysis (kJ/mol) |
| --- | --- | --- |
| C-C | [CH2]C=C + CCC(=O)[CH]O | 240.8 |
| C-H | C=CC[C](O)C(=O)CC + [H] | 333.5 |
| C-C | C=CC[CH]O + CC[C]=O | 336.5 |
| C-C | [CH2]C(=O)C(O)CC=C + [CH3] | 352.8 |
| C-H | C=C[CH]C(O)C(=O)CC + [H] | 358.3 |
| C-C | C=CCC(O)[C]=O + [CH2]C | 360.9 |
| C-O | C=CC[CH]C(=O)CC + [OH] | 376.2 |
| C-H | C=CCC(O)C(=O)[CH]C + [H] | 380.1 |
| C-C | [CH]=C + [CH2]C(O)C(=O)CC | 421.3 |
| C-H | [CH2]CC(=O)C(O)CC=C + [H] | 422.6 |
| O-H | C=CCC([O])C(=O)CC + [H] | 449.1 |
| C-H | C=[C]CC(O)C(=O)CC + [H] | 453.2 |
| C-H | [CH]=CCC(O)C(=O)CC + [H] | 459.8 |